Calculated interaction energies (isolated molecules, molecules kept rigid in the shapes that they have in contact, zero with the same shapes far apart, ±0.004 eV):

C=C[C@@H](F)Cl and S (hydrogen sulfide), Cl···S

distance (Å)  energy (eV)
3.55          -0.077
3.75          -0.121
3.95          -0.131
4.15          -0.125
4.35          -0.112
4.65          -0.089
4.95          -0.069
5.45          -0.043
5.95          -0.027
6.95          -0.011
7.95          -0.005
9.95          -0.001

[Br-] (bromide) and CS(C)=O (dimethyl sulfoxide), Br···H

distance (Å)  energy (eV)
2.25          -0.626
2.45          -0.725
2.65          -0.750
2.85          -0.734
3.05          -0.698
3.35          -0.626
3.65          -0.551
4.15          -0.441
4.65          -0.356
5.65          -0.246
6.65          -0.175
8.65          -0.104